Computed proton affinities (isolated molecules, 298.15 K, ±2 kJ/mol)

COc1cccc(S(=O)(=O)NCF)c1:

| ion formed | atom | proton affinity (kJ/mol) |
| --- | --- | --- |
| COc1cccc(S(=O)(=[OH+])NCF)c1 | O | 809 |
| C[OH+]c1cccc(S(=O)(=O)NCF)c1 | O | 765 |

CC(=O)Cc1cccc(C=CS(C)(=O)=O)c1:

| ion formed | atom | proton affinity (kJ/mol) |
| --- | --- | --- |
| CC(=[OH+])Cc1cccc(C=CS(C)(=O)=O)c1 | O | 902 |
| CC(=O)Cc1cccc(C=CS(C)(=O)=[OH+])c1 | O | 854 |

COC(=O)c1cnccc1OC(C)=O:

| ion formed | atom | proton affinity (kJ/mol) |
| --- | --- | --- |
| COC(=O)c1c[nH+]ccc1OC(C)=O | N | 934 |
| COC(=[OH+])c1cnccc1OC(C)=O | O | 860 |
| COC(=O)c1cnccc1OC(C)=[OH+] | O | 835 |

CN(CCl)c1ccsn1:

| ion formed | atom | proton affinity (kJ/mol) |
| --- | --- | --- |
| CN(CCl)c1ccs[nH+]1 | N | 912 |
| C[NH+](CCl)c1ccsn1 | N | 869 |

COc1ccc(N(OC(F)(F)F)C(=O)O)cc1:

| ion formed | atom | proton affinity (kJ/mol) |
| --- | --- | --- |
| COc1ccc(N(OC(F)(F)F)C(O)=[OH+])cc1 | O | 845 |
| C[OH+]c1ccc(N(OC(F)(F)F)C(=O)O)cc1 | O | 777 |
| COc1ccc(N(OC(F)(F)F)C(=O)[OH2+])cc1 | O | 721 |